# Conformers (calculated, isolated molecules, atoms numbered as in the SMILES, hydrogens last, from a machine-learned potential, ±0.1 kcal/mol)

## COC(=O)c1cc(F)on1

conformer: shape, ΔE (kcal/mol)
1: C1-O2-C3-O4 0°; O2-C3-C5-C6 180°, 0.00
2: C1-O2-C3-O4 0°; O2-C3-C5-C6 0°, 1.15
3: C1-O2-C3-O4 179°; O2-C3-C5-C6 179°, 7.36

14
COC(=O)c1cc(F)on1 conformer 1, 0.00 kcal/mol
C -2.215 -0.274 -1.806
O -1.075 -0.659 -1.025
C -0.536 0.332 -0.325
O -0.929 1.471 -0.313
C 0.640 -0.099 0.473
C 1.411 0.753 1.305
C 2.327 -0.110 1.787
F 3.326 0.045 2.608
O 2.165 -1.346 1.328
N 1.064 -1.341 0.470
H -2.999 0.107 -1.159
H -2.534 -1.176 -2.312
H -1.935 0.494 -2.522
H 1.290 1.802 1.491

14
COC(=O)c1cc(F)on1 conformer 2, 1.15 kcal/mol
C 0.392 2.276 1.433
O -0.006 1.237 0.528
C 0.632 0.074 0.716
O 1.470 -0.123 1.551
C 0.141 -0.932 -0.263
C -0.847 -0.765 -1.270
C -0.869 -1.994 -1.824
F -1.566 -2.500 -2.801
O -0.013 -2.833 -1.252
N 0.646 -2.143 -0.235
H -0.205 3.138 1.164
H 0.196 1.973 2.458
H 1.452 2.487 1.318
H -1.421 0.104 -1.523

14
COC(=O)c1cc(F)on1 conformer 3, 7.36 kcal/mol
C -1.837 0.510 -1.469
O -0.786 -0.354 -1.926
C 0.263 -0.693 -1.180
O 1.100 -1.434 -1.623
C 0.450 -0.182 0.216
C 1.567 -0.564 1.007
C 1.333 0.113 2.148
F 1.987 0.191 3.270
O 0.217 0.835 2.101
N -0.357 0.644 0.846
H -1.453 1.497 -1.232
H -2.334 0.092 -0.600
H -2.524 0.564 -2.305
H 2.374 -1.218 0.746

## COC(=O)c1cc(N)on1

1: C1-O2-C3-O4 0°; O2-C3-C5-C6 180°; C6-C7-N8-H15 -28°, 0.00
2: C1-O2-C3-O4 0°; O2-C3-C5-C6 0°; C6-C7-N8-H15 -27°, 1.20
3: C1-O2-C3-O4 176°; O2-C3-C5-C6 170°; C6-C7-N8-H15 159°, 6.83

16
COC(=O)c1cc(N)on1 conformer 1, 0.00 kcal/mol
C 1.537 2.902 -1.114
O 0.835 1.654 -1.167
C 0.604 1.109 0.025
O 0.946 1.585 1.078
C -0.134 -0.175 -0.061
C -0.510 -0.968 1.049
C -1.153 -2.013 0.462
N -1.821 -3.108 0.943
O -1.164 -1.869 -0.872
N -0.507 -0.680 -1.212
H 0.963 3.632 -0.550
H 1.648 3.212 -2.146
H 2.507 2.769 -0.643
H -0.332 -0.772 2.088
H -1.507 -3.422 1.844
H -1.911 -3.857 0.276

16
COC(=O)c1cc(N)on1 conformer 2, 1.20 kcal/mol
C -2.633 -1.884 -0.354
O -1.564 -0.931 -0.325
C -0.578 -1.244 0.531
O -0.566 -2.226 1.221
C 0.478 -0.201 0.491
C 0.519 0.969 -0.308
C 1.693 1.545 0.069
N 2.321 2.720 -0.250
O 2.304 0.798 1.000
N 1.522 -0.328 1.275
H -2.261 -2.856 -0.665
H -3.083 -1.974 0.631
H -3.348 -1.497 -1.071
H -0.206 1.311 -1.020
H 2.092 3.080 -1.160
H 3.310 2.719 -0.065

16
COC(=O)c1cc(N)on1 conformer 3, 6.83 kcal/mol
C 2.251 -1.053 1.507
O 1.983 0.338 1.731
C 0.977 0.992 1.148
O 0.773 2.143 1.433
C 0.082 0.338 0.143
C -1.101 0.960 -0.326
C -1.573 0.067 -1.236
N -2.702 0.001 -2.006
O -0.755 -0.994 -1.320
N 0.310 -0.821 -0.431
H 3.034 -1.296 2.216
H 1.369 -1.657 1.698
H 2.592 -1.222 0.491
H -1.501 1.908 -0.024
H -2.620 -0.596 -2.812
H -3.119 0.892 -2.212

## COC(=O)c1cc(OC)no1

1: C1-O2-C3-O4 0°; O2-C3-C5-C6 -180°; C6-C7-O8-C9 -180°, 0.00
2: C1-O2-C3-O4 0°; O2-C3-C5-C6 0°; C6-C7-O8-C9 -180°, 0.41
3: C1-O2-C3-O4 1°; O2-C3-C5-C6 -180°; C6-C7-O8-C9 0°, 3.61
4: C1-O2-C3-O4 0°; O2-C3-C5-C6 0°; C6-C7-O8-C9 0°, 4.28

18
COC(=O)c1cc(OC)no1 conformer 1, 0.00 kcal/mol
C -3.527 -1.532 -1.158
O -2.321 -1.194 -0.459
C -1.551 -0.315 -1.095
O -1.799 0.186 -2.162
C -0.322 -0.002 -0.338
C 0.691 0.837 -0.655
C 1.559 0.706 0.462
O 2.709 1.360 0.596
C 3.420 1.072 1.804
N 1.103 -0.136 1.359
O -0.109 -0.596 0.849
H -4.130 -0.643 -1.316
H -4.040 -2.239 -0.518
H -3.288 -1.980 -2.119
H 0.800 1.447 -1.531
H 4.321 1.673 1.760
H 2.819 1.342 2.669
H 3.666 0.014 1.853

18
COC(=O)c1cc(OC)no1 conformer 2, 0.41 kcal/mol
C 1.601 -3.297 1.459
O 1.231 -2.085 0.787
C 0.031 -1.610 1.142
O -0.705 -2.120 1.942
C -0.260 -0.363 0.407
C 0.445 0.337 -0.513
C -0.419 1.428 -0.797
O -0.138 2.399 -1.662
C -1.152 3.401 -1.785
N -1.534 1.379 -0.108
O -1.436 0.227 0.669
H 2.584 -3.549 1.079
H 0.886 -4.083 1.236
H 1.632 -3.134 2.533
H 1.412 0.120 -0.923
H -1.318 3.888 -0.827
H -0.775 4.107 -2.515
H -2.084 2.955 -2.126

18
COC(=O)c1cc(OC)no1 conformer 3, 3.61 kcal/mol
C 1.135 3.400 -1.684
O 0.415 2.165 -1.570
C 0.663 1.490 -0.451
O 1.409 1.843 0.427
C -0.090 0.222 -0.386
C -0.101 -0.717 0.592
C -1.007 -1.686 0.078
O -1.411 -2.838 0.619
C -0.846 -3.132 1.890
N -1.485 -1.349 -1.098
O -0.898 -0.125 -1.394
H 2.204 3.210 -1.676
H 0.825 3.826 -2.631
H 0.880 4.060 -0.860
H 0.450 -0.700 1.513
H -1.117 -2.370 2.620
H 0.239 -3.212 1.823
H -1.264 -4.087 2.188

18
COC(=O)c1cc(OC)no1 conformer 4, 4.28 kcal/mol
C 0.095 -1.383 3.318
O 0.042 -0.878 1.976
C 0.294 0.434 1.878
O 0.544 1.161 2.800
C 0.219 0.860 0.466
C -0.040 0.177 -0.678
C 0.045 1.193 -1.669
O -0.120 1.103 -2.991
C -0.421 -0.202 -3.468
N 0.328 2.368 -1.155
O 0.439 2.153 0.211
H -0.632 -0.869 3.940
H -0.140 -2.437 3.238
H 1.088 -1.238 3.733
H -0.250 -0.870 -0.778
H -1.348 -0.571 -3.031
H 0.393 -0.892 -3.247
H -0.537 -0.107 -4.542